**Computed bonds broken and formed (gas phase, 298.15 K, bond dissociation enthalpies in kJ/mol, from a machine-learned potential, ±2 kJ/mol)**

CC(=O)C1CCN(S)C1 + N (ammonia) → CN (methylamine) + O=CC1CCN(S)C1; broken C-C in CC(=O)C1CCN(S)C1 355.2, N-H in N (ammonia) 448.6; formed C-N in CN (methylamine) 352.4, C-H in O=CC1CCN(S)C1 375.0; ΔH 803.8 - 727.4 = 76.4 kJ/mol